## Bond dissociation enthalpy by substituent (computed, gas phase, 298.15 K, from a machine-learned potential, ±0.6 kcal/mol)

substituent,molecule,product,bond dissociation enthalpy (kcal/mol)
acetoxy,CC(=O)Oc1ccc2ccc(S(C)(=O)=O)nc2c1,CC(=O)Oc1c[c]c2ccc(S(C)(=O)=O)nc2c1 + [H],113.6
methylthio,CSc1ccc2ccc(S(C)(=O)=O)nc2c1,CSc1c[c]c2ccc(S(C)(=O)=O)nc2c1 + [H],113.3
chloro,CS(=O)(=O)c1ccc2ccc(Cl)cc2n1,CS(=O)(=O)c1ccc2[c]cc(Cl)cc2n1 + [H],113.6
methoxy,COc1ccc2ccc(S(C)(=O)=O)nc2c1,COc1c[c]c2ccc(S(C)(=O)=O)nc2c1 + [H],113.4
aminomethyl,CS(=O)(=O)c1ccc2ccc(CN)cc2n1,CS(=O)(=O)c1ccc2[c]cc(CN)cc2n1 + [H],113.1
vinyl,C=Cc1ccc2ccc(S(C)(=O)=O)nc2c1,C=Cc1c[c]c2ccc(S(C)(=O)=O)nc2c1 + [H],113.2
carboxy,CS(=O)(=O)c1ccc2ccc(C(=O)O)cc2n1,CS(=O)(=O)c1ccc2[c]cc(C(=O)O)cc2n1 + [H],113.8
amino,CS(=O)(=O)c1ccc2ccc(N)cc2n1,CS(=O)(=O)c1ccc2[c]cc(N)cc2n1 + [H],113.2
tert-butyl,CC(C)(C)c1ccc2ccc(S(C)(=O)=O)nc2c1,CC(C)(C)c1c[c]c2ccc(S(C)(=O)=O)nc2c1 + [H],113.0
cyclopropyl,CS(=O)(=O)c1ccc2ccc(C3CC3)cc2n1,CS(=O)(=O)c1ccc2[c]cc(C3CC3)cc2n1 + [H],113.1
ethyl,CCc1ccc2ccc(S(C)(=O)=O)nc2c1,CCc1c[c]c2ccc(S(C)(=O)=O)nc2c1 + [H],113.1
mercapto,CS(=O)(=O)c1ccc2ccc(S)cc2n1,CS(=O)(=O)c1ccc2[c]cc(S)cc2n1 + [H],113.4
methylsulfonyl,CS(=O)(=O)c1ccc2ccc(S(C)(=O)=O)nc2c1,CS(=O)(=O)c1c[c]c2ccc(S(C)(=O)=O)nc2c1 + [H],113.6
methoxycarbonyl,COC(=O)c1ccc2ccc(S(C)(=O)=O)nc2c1,COC(=O)c1c[c]c2ccc(S(C)(=O)=O)nc2c1 + [H],113.5
acetyl,CC(=O)c1ccc2ccc(S(C)(=O)=O)nc2c1,CC(=O)c1c[c]c2ccc(S(C)(=O)=O)nc2c1 + [H],113.2
bromo,CS(=O)(=O)c1ccc2ccc(Br)cc2n1,CS(=O)(=O)c1ccc2[c]cc(Br)cc2n1 + [H],113.5
ethynyl,C#Cc1ccc2ccc(S(C)(=O)=O)nc2c1,C#Cc1c[c]c2ccc(S(C)(=O)=O)nc2c1 + [H],113.5
carbamoyl,CS(=O)(=O)c1ccc2ccc(C(N)=O)cc2n1,CS(=O)(=O)c1ccc2[c]cc(C(N)=O)cc2n1 + [H],113.4
dimethylamino,CN(C)c1ccc2ccc(S(C)(=O)=O)nc2c1,CN(C)c1c[c]c2ccc(S(C)(=O)=O)nc2c1 + [H],113.0
hydroxymethyl,CS(=O)(=O)c1ccc2ccc(CO)cc2n1,CS(=O)(=O)c1ccc2[c]cc(CO)cc2n1 + [H],113.2

substituent,molecule,product,bond dissociation enthalpy (kcal/mol)
silyl,CC(C[SiH3])OC(=O)Cc1cccs1,C[CH]C[SiH3] + [O]C(=O)Cc1cccs1,89.9
H,CC(C)OC(=O)Cc1cccs1,C[CH]C + [O]C(=O)Cc1cccs1,91.2
hydroxymethyl,CC(CCO)OC(=O)Cc1cccs1,C[CH]CCO + [O]C(=O)Cc1cccs1,94.1
ethynyl,C#CCC(C)OC(=O)Cc1cccs1,C#CC[CH]C + [O]C(=O)Cc1cccs1,91.6
fluoro,CC(CF)OC(=O)Cc1cccs1,C[CH]CF + [O]C(=O)Cc1cccs1,90.2
2-hydroxyethyl,CC(CCCO)OC(=O)Cc1cccs1,C[CH]CCCO + [O]C(=O)Cc1cccs1,92.5

substituent,molecule,product,bond dissociation enthalpy (kcal/mol)
methylsulfonyl,CS(=O)(=O)C(NC(=O)c1ccccc1)[N+](=O)[O-],CS(=O)(=O)[C](NC(=O)c1ccccc1)[N+](=O)[O-] + [H],94.9
bromo,O=C(NC(Br)[N+](=O)[O-])c1ccccc1,O=C(N[C](Br)[N+](=O)[O-])c1ccccc1 + [H],92.0
chloro,O=C(NC(Cl)[N+](=O)[O-])c1ccccc1,O=C(N[C](Cl)[N+](=O)[O-])c1ccccc1 + [H],91.2
trifluoromethyl,O=C(NC([N+](=O)[O-])C(F)(F)F)c1ccccc1,O=C(N[C]([N+](=O)[O-])C(F)(F)F)c1ccccc1 + [H],96.6
acetamido,CC(=O)NC(NC(=O)c1ccccc1)[N+](=O)[O-],CC(=O)N[C](NC(=O)c1ccccc1)[N+](=O)[O-] + [H],89.1
nitro,O=C(NC([N+](=O)[O-])[N+](=O)[O-])c1ccccc1,O=C(N[C]([N+](=O)[O-])[N+](=O)[O-])c1ccccc1 + [H],97.4
H,O=C(NC[N+](=O)[O-])c1ccccc1,O=C(N[CH][N+](=O)[O-])c1ccccc1 + [H],87.4
methylthio,CSC(NC(=O)c1ccccc1)[N+](=O)[O-],CS[C](NC(=O)c1ccccc1)[N+](=O)[O-] + [H],91.3
fluoro,O=C(NC(F)[N+](=O)[O-])c1ccccc1,O=C(N[C](F)[N+](=O)[O-])c1ccccc1 + [H],103.1
hydroxy,O=C(NC(O)[N+](=O)[O-])c1ccccc1,O=C(N[C](O)[N+](=O)[O-])c1ccccc1 + [H],83.0
carbamoyl,NC(=O)C(NC(=O)c1ccccc1)[N+](=O)[O-],NC(=O)[C](NC(=O)c1ccccc1)[N+](=O)[O-] + [H],90.9
cyclopropyl,O=C(NC(C1CC1)[N+](=O)[O-])c1ccccc1,O=C(N[C](C1CC1)[N+](=O)[O-])c1ccccc1 + [H],86.5
tert-butyl,CC(C)(C)C(NC(=O)c1ccccc1)[N+](=O)[O-],CC(C)(C)[C](NC(=O)c1ccccc1)[N+](=O)[O-] + [H],94.1
aminomethyl,NCC(NC(=O)c1ccccc1)[N+](=O)[O-],NC[C](NC(=O)c1ccccc1)[N+](=O)[O-] + [H],90.0
ethynyl,C#CC(NC(=O)c1ccccc1)[N+](=O)[O-],C#C[C](NC(=O)c1ccccc1)[N+](=O)[O-] + [H],82.4
ethyl,CCC(NC(=O)c1ccccc1)[N+](=O)[O-],CC[C](NC(=O)c1ccccc1)[N+](=O)[O-] + [H],86.4
methyl,CC(NC(=O)c1ccccc1)[N+](=O)[O-],C[C](NC(=O)c1ccccc1)[N+](=O)[O-] + [H],86.5
amino,NC(NC(=O)c1ccccc1)[N+](=O)[O-],N[C](NC(=O)c1ccccc1)[N+](=O)[O-] + [H],74.0
isopropyl,CC(C)C(NC(=O)c1ccccc1)[N+](=O)[O-],CC(C)[C](NC(=O)c1ccccc1)[N+](=O)[O-] + [H],89.2
vinyl,C=CC(NC(=O)c1ccccc1)[N+](=O)[O-],C=C[C](NC(=O)c1ccccc1)[N+](=O)[O-] + [H],82.0